# Calculated proton affinities of CC(=O)NC(O)C(=O)OCC=O (gas phase, 298.15 K, ±2 kJ/mol)

ion formed: atom | proton affinity (kJ/mol)
- CC(=[OH+])NC(O)C(=O)OCC=O: O | 916.8